Proton affinities, calculated (gas phase, 298.15 K, machine-learned potential, ±0.5 kcal/mol)

COC(=O)COC(=O)C(O)S:

ion formed: atom, proton affinity (kcal/mol)
- COC(=[OH+])COC(=O)C(O)S: O, 199.1
- COC(=O)COC(=[OH+])C(O)S: O, 198.4
- COC(=O)COC(=O)C(O)[SH2+]: S, 196.9
- COC(=O)C[OH+]C(=O)C(O)S: O, 183.1

CC(C)N1CCOC(C#N)C1:

- CC(C)[NH+]1CCOC(C#N)C1: N, 223.3
- CC(C)N1CCOC(C#[NH+])C1: N, 194.1
- CC(C)N1CC[OH+]C(C#N)C1: O, 184.6

Fc1cccnn1:

- Fc1ccc[nH+]n1: N, 211.4
- Fc1cccn[nH+]1: N, 208.7

2-(2-oxopropyl)thiophene, CC(=O)Cc1cccs1:

- CC(=[OH+])Cc1cccs1: O, 203.1

CCNC(=O)NCBr:

- CCNC(=[OH+])NCBr: O, 213.5

CC(=O)Nc1ccc(CO)nc1:

- CC(=O)Nc1ccc(CO)[nH+]c1: N, 231.7
- CC(=[OH+])Nc1ccc(CO)nc1: O, 210.1

COC(=O)CNC(=O)C(N)Cc1ccccc1:

- COC(=O)CNC(=O)C([NH3+])Cc1ccccc1: N, 227.0
- COC(=O)CNC(=[OH+])C(N)Cc1ccccc1: O, 224.8

CS(=O)(=O)C1CCC(N)N1:

- CS(=O)(=O)C1CCC([NH3+])N1: N, 229.1
- CS(=O)(=O)C1CCC(N)[NH2+]1: N, 220.9